Conformers (computed, isolated molecules, atoms numbered as in the SMILES, hydrogens last, from a machine-learned potential, ±0.1 kcal/mol):

**NCC(Cl)Cl**

conformer: shape | energy above the lowest (kcal/mol)
- 1: H6-N1-C2-C3 59°; N1-C2-C3-Cl4 61° | 0.00
- 2: H6-N1-C2-C3 61°; N1-C2-C3-Cl4 -177° | 0.37
- 3: H6-N1-C2-C3 -73°; N1-C2-C3-Cl4 65° | 0.67
- 4: H6-N1-C2-C3 70°; N1-C2-C3-Cl4 -61° | 2.59

**OCC[C@@H]1CCC[C@@H]1/C=N\O**

- 1: H12-O1-C2-C3 -45°; O1-C2-C3-C4 -54°; C2-C3-C4-C5 -156°; C7-C8-C9-N10 146°; C9-N10-O11-H26 -177°; hydrogen bond O1-H···O11 1.96 Å | 0.00
- 2: H12-O1-C2-C3 65°; O1-C2-C3-C4 61°; C2-C3-C4-C5 -172°; C7-C8-C9-N10 139°; C9-N10-O11-H26 -178° | 1.76
- 3: H12-O1-C2-C3 -61°; O1-C2-C3-C4 178°; C2-C3-C4-C5 -174°; C7-C8-C9-N10 136°; C9-N10-O11-H26 180° | 2.37
- 4: H12-O1-C2-C3 68°; O1-C2-C3-C4 -62°; C2-C3-C4-C5 -58°; C7-C8-C9-N10 150°; C9-N10-O11-H26 -177° | 2.51
- 5: H12-O1-C2-C3 176°; O1-C2-C3-C4 67°; C2-C3-C4-C5 -73°; C7-C8-C9-N10 146°; C9-N10-O11-H26 -178° | 2.73

**CC#C[C@@](N)(C#N)CN(C)C**

- 1: C3-C4-N5-H15 -178°; C3-C4-C8-N9 177°; C4-C8-N9-C10 -132° | 0.00
- 2: C3-C4-N5-H15 -178°; C3-C4-C8-N9 177°; C4-C8-N9-C10 -131° | 0.01
- 3: C3-C4-N5-H15 -45°; C3-C4-C8-N9 174°; C4-C8-N9-C10 -136° | 2.11
- 4: C3-C4-N5-H15 171°; C3-C4-C8-N9 -63°; C4-C8-N9-C10 115° | 2.39
- 5: C3-C4-N5-H15 167°; C3-C4-C8-N9 -81°; C4-C8-N9-C10 71° | 3.18

**C=Cc1nc(NC(F)F)c(NN)nc1C(F)F**

- 1: C1-C2-C3-N4 -3°; N4-C5-N6-C7 8°; C5-N6-C7-F8 80°; C5-C10-N11-N12 48°; C10-N11-N12-H24 -157° | 0.00
- 2: C1-C2-C3-N4 0°; N4-C5-N6-C7 -7°; C5-N6-C7-F8 165°; C5-C10-N11-N12 173°; C10-N11-N12-H24 -23° | 0.13
- 3: C1-C2-C3-N4 4°; N4-C5-N6-C7 9°; C5-N6-C7-F8 -92°; C5-C10-N11-N12 -175°; C10-N11-N12-H24 23° | 1.21
- 4: C1-C2-C3-N4 7°; N4-C5-N6-C7 -7°; C5-N6-C7-F8 166°; C5-C10-N11-N12 174°; C10-N11-N12-H24 91° | 2.05
- 5: C1-C2-C3-N4 8°; N4-C5-N6-C7 9°; C5-N6-C7-F8 150°; C5-C10-N11-N12 -176°; C10-N11-N12-H24 -94° | 3.18